Electron affinities of radicals, computed (isolated molecules, 298.15 K, machine-learned potential, ±2 kJ/mol):

radical,anion,electron affinity (kJ/mol)
C=CC1C[C](CN)C(=O)O1,C=CC1C[C-](CN)C(=O)O1,177.8
C=CC1CC(C[NH])C(=O)O1,C=CC1CC(C[NH-])C(=O)O1,130.9